Calculated reaction enthalpies from bond strengths (gas phase, 298.15 K, bond dissociation enthalpies in kJ/mol, machine-learned potential, ±3 kJ/mol)

CN(CCc1ccccc1)C(=O)CC#N + ClCl → Cl + CN(CCc1ccccc1)C(=O)C(Cl)C#N: ΔH -87 kJ/mol
  broken: H-C in CN(CCc1ccccc1)C(=O)CC#N 388, Cl-Cl in ClCl 242
  formed: H-Cl in Cl 431, C-Cl in CN(CCc1ccccc1)C(=O)C(Cl)C#N 286